Calculated reaction enthalpies from bond strengths (isolated molecules, 298.15 K, bond dissociation enthalpies in kcal/mol, ±0.6 kcal/mol):

C=CCNC(=O)c1ccccc1 + hydrogen fluoride (F) -> C=CCF + carbamoylbenzene (NC(=O)c1ccccc1); broken C-N in C=CCNC(=O)c1ccccc1 79.5, F-H in hydrogen fluoride (F) 136.3; formed C-F in C=CCF 97.3, N-H in carbamoylbenzene (NC(=O)c1ccccc1) 110.4; ΔH 215.8 - 207.7 = 8.1 kcal/mol